Conformers (calculated, gas phase, atoms numbered as in the SMILES, hydrogens last, from a machine-learned potential, ±0.4 kJ/mol):

O=C(Nc1ccccc1)[C@@]12CCCC[C@@H]1CS[C@H](OC(F)(F)F)C2:

| conformer | shape | energy above the lowest (kJ/mol) |
| --- | --- | --- |
| 1 | O1-C2-N3-C4 5°; C2-N3-C4-C5 -12°; O1-C2-C10-C11 24°; S17-C18-O19-C20 92°; C18-O19-C20-F21 -175° | 0.0 |
| 2 | O1-C2-N3-C4 1°; C2-N3-C4-C5 -6°; O1-C2-C10-C11 -163°; S17-C18-O19-C20 131°; C18-O19-C20-F21 -62° | 0.1 |
| 3 | O1-C2-N3-C4 0°; C2-N3-C4-C5 174°; O1-C2-C10-C11 -93°; S17-C18-O19-C20 96°; C18-O19-C20-F21 -176° | 2.3 |
| 4 | O1-C2-N3-C4 0°; C2-N3-C4-C5 -175°; O1-C2-C10-C11 89°; S17-C18-O19-C20 94°; C18-O19-C20-F21 66° | 2.6 |
| 5 | O1-C2-N3-C4 -1°; C2-N3-C4-C5 -178°; O1-C2-C10-C11 -86°; S17-C18-O19-C20 135°; C18-O19-C20-F21 -63° | 4.1 |

O=C(Nc1ccccc1)[C@@]12CCCC[C@H]1CS[C@@H](OC(F)(F)F)C2:

| conformer | shape | energy above the lowest (kJ/mol) |
| --- | --- | --- |
| 1 | O1-C2-N3-C4 -6°; C2-N3-C4-C5 -178°; O1-C2-C10-C11 -117°; S17-C18-O19-C20 -136°; C18-O19-C20-F21 -178°; C2 on C10 axial; C24 on C10 equatorial; C16 on C15 equatorial; C2 on C10 axial; C11 on C10 equatorial; C14 on C15 equatorial; O19 on C18 axial | 0.0 |
| 2 | O1-C2-N3-C4 6°; C2-N3-C4-C5 177°; O1-C2-C10-C11 56°; S17-C18-O19-C20 -111°; C18-O19-C20-F21 60°; C2 on C10 axial; C24 on C10 equatorial; C16 on C15 equatorial; C2 on C10 axial; C11 on C10 equatorial; C14 on C15 equatorial; O19 on C18 axial | 10.3 |
| 3 | O1-C2-N3-C4 8°; C2-N3-C4-C5 171°; O1-C2-C10-C11 54°; S17-C18-O19-C20 -58°; C18-O19-C20-F21 -155°; C2 on C10 axial; C24 on C10 equatorial; C16 on C15 equatorial; C2 on C10 axial; C11 on C10 equatorial; C14 on C15 equatorial; O19 on C18 axial | 11.1 |
| 4 | O1-C2-N3-C4 -5°; C2-N3-C4-C5 -177°; O1-C2-C10-C11 -117°; S17-C18-O19-C20 -136°; C18-O19-C20-F21 62° | 25.2 |